Reaction enthalpies from bond strengths (calculated, isolated molecules, 298.15 K, bond dissociation enthalpies in kcal/mol, machine-learned potential, ±0.4 kcal/mol)

O=C(Cl)CCl + bromine (BrBr) -> O=C(Cl)Br + ClCBr; broken C-C in O=C(Cl)CCl 80.6, Br-Br in bromine (BrBr) 46.0; formed C-Br in O=C(Cl)Br 61.7, C-Br in ClCBr 64.6; ΔH 126.6 - 126.3 = 0.3 kcal/mol